Conformers of CO[SiH2]B(O)O, calculated (isolated molecules, atoms numbered as in the SMILES, hydrogens last, ±0.4 kJ/mol)

| conformer | shape | ΔE (kJ/mol) |
| --- | --- | --- |
| 1 | C1-O2-Si3-B4 -179°; O2-Si3-B4-O5 -179°; Si3-B4-O5-H12 180°; Si3-B4-O6-H13 0° | 0.0 |
| 2 | C1-O2-Si3-B4 178°; O2-Si3-B4-O5 -1°; Si3-B4-O5-H12 0°; Si3-B4-O6-H13 0° | 9.3 |
| 3 | C1-O2-Si3-B4 -65°; O2-Si3-B4-O5 37°; Si3-B4-O5-H12 -180°; Si3-B4-O6-H13 3° | 12.3 |
| 4 | C1-O2-Si3-B4 71°; O2-Si3-B4-O5 -159°; Si3-B4-O5-H12 2°; Si3-B4-O6-H13 1° | 17.8 |